Calculated bonds broken and formed (isolated molecules, 298.15 K, bond dissociation enthalpies in kcal/mol, machine-learned potential, ±0.5 kcal/mol)

C#CCCCCCC=O + BrBr → O=CCBr + C#CCCCCBr; broken C-C in C#CCCCCCC=O 82.7, Br-Br in BrBr 46.0; formed C-Br in O=CCBr 61.3, C-Br in C#CCCCCBr 71.8; ΔH 128.7 - 133.1 = -4.4 kcal/mol